Deprotonation enthalpies (calculated, isolated molecules, 298.15 K, machine-learned potential, ±2 kJ/mol)

**CC(C)C1CCC(=O)C(Cl)C1**

{"ion_formed": "CC(C)C1CCC(=O)[C-](Cl)C1", "atom": "C", "deprotonation_enthalpy_kj_per_mol": 1495.4}
{"ion_formed": "CC(C)C1C[CH-]C(=O)C(Cl)C1", "atom": "C", "deprotonation_enthalpy_kj_per_mol": 1503.4}

**NCOC(=O)CN**

{"ion_formed": "N[CH-]C(=O)OCN", "atom": "C", "deprotonation_enthalpy_kj_per_mol": 1552.2}
{"ion_formed": "[NH-]CC(=O)OCN", "atom": "N", "deprotonation_enthalpy_kj_per_mol": 1596.6}

**N#CCCC(CO)c1ccc(N)cc1**

{"ion_formed": "N#CCCC(CO)c1ccc([NH-])cc1", "atom": "N", "deprotonation_enthalpy_kj_per_mol": 1493.9}
{"ion_formed": "N#CCCC(C[O-])c1ccc(N)cc1", "atom": "O", "deprotonation_enthalpy_kj_per_mol": 1511.9}
{"ion_formed": "N#C[CH-]CC(CO)c1ccc(N)cc1", "atom": "C", "deprotonation_enthalpy_kj_per_mol": 1550.6}

**CC(=O)OC1CCCC(OC(C)=O)C1**

{"ion_formed": "[CH2-]C(=O)OC1CCCC(OC(C)=O)C1", "atom": "C", "deprotonation_enthalpy_kj_per_mol": 1538.7}

**CN=C(C)B(O)O**

{"ion_formed": "CN=C(C)B([O-])O", "atom": "O", "deprotonation_enthalpy_kj_per_mol": 1488.5}

**C=CCC(N)CC=C**

{"ion_formed": "C=CCC([NH-])CC=C", "atom": "N", "deprotonation_enthalpy_kj_per_mol": 1628.0}

**CC(=O)c1ncccc1Oc1cn[nH]c1OC(C)NO**

{"ion_formed": "CC(=O)c1ncccc1Oc1cn[n-]c1OC(C)NO", "atom": "N", "deprotonation_enthalpy_kj_per_mol": 1396.8}
{"ion_formed": "[CH2-]C(=O)c1ncccc1Oc1cn[nH]c1OC(C)NO", "atom": "C", "deprotonation_enthalpy_kj_per_mol": 1450.7}

**N#Cc1cc(Cl)cc(C(N)=O)c1**

{"ion_formed": "N#Cc1cc(Cl)cc(C([NH-])=O)c1", "atom": "N", "deprotonation_enthalpy_kj_per_mol": 1421.7}